Computed bonds broken and formed (isolated molecules, 298.15 K, bond dissociation enthalpies in kcal/mol, machine-learned potential, ±0.4 kcal/mol)

C=NC(=O)CN + Br (hydrogen bromide) -> C=NBr + NCC=O; broken N-C in C=NC(=O)CN 72.8, Br-H in Br (hydrogen bromide) 87.2; formed N-Br in C=NBr 42.2, C-H in NCC=O 88.9; ΔH 160.0 - 131.1 = 28.9 kcal/mol